# Computed weakest bonds of unstable molecules (isolated molecules, 298.15 K, from a machine-learned potential, ±0.5 kcal/mol)

molecule: weakest bond | bond dissociation enthalpy (kcal/mol)
- CC(CC(=O)O)C(=O)OO: O-O | 46.5
- CCOC(=O)CC(=O)OO: O-O | 46.3
- O=[N+]([O-])OCCBr: N-O | 40.2
- CSc1ccc(OO)cc1: O-O | 18.1
- CS(=O)(=O)CCOO: O-O | 45.2